# Tautomers (calculated, gas phase, 298.15 K, machine-learned potential, ±2 kJ/mol)

| tautomer A | tautomer B | ΔH (A to B) (kJ/mol) | ΔG (A to B) (kJ/mol) | B at equilibrium (%) |
| --- | --- | --- | --- | --- |
| NC(=O)c1cccc(NCc2ccccc2)c1 | N=C(O)c1cccc(NCc2ccccc2)c1 | 50 | 49 | <1 |
| CN(CC(=O)O)C(=O)CCO | CN(CC(=O)O)C(O)=CCO | 93 | 95 | <1 |
| CN(CC(=O)O)C(=O)CCO | CN(C=C(O)O)C(O)=CCO | 188 | 188 | <1 |
| CN(CC(=O)O)C(=O)CCO | CN(C=C(O)O)C(=O)CCO | 86 | 87 | <1 |
| COc1ccc(CNC(=O)CC(C)(C)C)cc1 | COc1ccc(CN=C(O)CC(C)(C)C)cc1 | 63 | 64 | <1 |
| COc1ccc(CNC(=O)CC(C)(C)C)cc1 | COc1ccc(CNC(O)=CC(C)(C)C)cc1 | 114 | 114 | <1 |
| CC(=O)NCC(=O)COC(C)=O | C=C(O)NC=C(O)COC(=C)O | 245 | 248 | <1 |
| CC(=O)NCC(=O)COC(C)=O | CC(=O)OC=C(O)CN=C(C)O | 98 | 99 | <1 |
| CC(=O)NCC(=O)COC(C)=O | C=C(O)NC=C(O)COC(C)=O | 123 | 127 | <1 |
| CC(=O)NCC(=O)COC(C)=O | CC(=O)OCC(=O)CN=C(C)O | 56 | 62 | <1 |
| CC(O)c1c[nH]cn1 | CC(O)c1cnc[nH]1 | 5 | 4 | 16 |
| C=CC(OC(=O)CCN)Oc1ccccc1 | C=CC(OC(O)=CCN)Oc1ccccc1 | 93 | 95 | <1 |
| O=C(C=C(O)C1CCC1)Cc1cccs1 | O=C(CC(O)=Cc1cccs1)C1CCC1 | 31 | 30 | <1 |
| O=C(C=C(O)C1CCC1)Cc1cccs1 | OC(=CC(O)=C1CCC1)Cc1cccs1 | 73 | 69 | <1 |
| O=C(C=C(O)C1CCC1)Cc1cccs1 | O=C(C=C(O)Cc1cccs1)C1CCC1 | 2 | 2 | 33 |
| O=C(C=C(O)C1CCC1)Cc1cccs1 | OC(=Cc1cccs1)CC(O)=C1CCC1 | 81 | 78 | <1 |
| CC(C)c1nc(C(C)(C)C)co1 | CC(C)=C1NC(C(C)(C)C)=CO1 | 106 | 103 | <1 |
| CC(=O)c1ccc2nc(C(C)(C)C)[nH]c2c1 | C=C(O)c1ccc2[nH]c(C(C)(C)C)nc2c1 | 57 | 59 | <1 |
| CC(=O)c1ccc2nc(C(C)(C)C)[nH]c2c1 | CC(O)=c1ccc2c(c1)N=C(C(C)(C)C)N=2 | 126 | 124 | <1 |
| CC(=O)c1ccc2nc(C(C)(C)C)[nH]c2c1 | C=C(O)C1C=CC2=NC(C(C)(C)C)=NC2=C1 | 193 | 193 | <1 |
| CC(=O)c1ccc2nc(C(C)(C)C)[nH]c2c1 | C=C(O)c1ccc2nc(C(C)(C)C)[nH]c2c1 | 55 | 56 | <1 |
| CC(O)C(O)C(=O)O | CC(=O)C(O)C(O)O | 48 | 46 | <1 |
| CC(O)C(O)C(=O)O | CC(O)=C(O)C(O)O | 100 | 99 | <1 |
| CC(O)C(O)C(=O)O | C=C(O)C(O)C(O)O | 99 | 100 | <1 |
| CC(O)C(O)C(=O)O | CC(O)C(O)=C(O)O | 107 | 102 | <1 |
| NCCNC(=O)CCO | NCCN=C(O)CCO | 46 | 50 | <1 |
| NCCNC(=O)CCO | NCCNC(O)=CCO | 98 | 99 | <1 |
| O=CC1CCC(=O)C(CO)C1 | OC=C1CCC(O)=C(CO)C1 | 71 | 69 | <1 |
| O=CC1CCC(=O)C(CO)C1 | O=CC1CC=C(O)C(CO)C1 | 41 | 42 | <1 |
| O=CC1CCC(=O)C(CO)C1 | OC=C1CC=C(O)C(CO)C1 | 76 | 75 | <1 |
| O=CC1CCC(=O)C(CO)C1 | O=CC1CCC(O)=C(CO)C1 | 39 | 36 | <1 |